Calculated bonds broken and formed (isolated molecules, 298.15 K, bond dissociation enthalpies in kJ/mol, machine-learned potential, ±2 kJ/mol):

O=C(CF)NCc1ccccc1 + Br -> FCBr + O=CNCc1ccccc1: ΔH 52.4 kJ/mol
  broken: C-C in O=C(CF)NCc1ccccc1 374.1, Br-H in Br 364.7
  formed: C-Br in FCBr 291.9, C-H in O=CNCc1ccccc1 394.5

O=C(CO)NCCc1ccccc1 + N -> NCO + O=CNCCc1ccccc1: ΔH 47.3 kJ/mol
  broken: C-C in O=C(CO)NCCc1ccccc1 361.9, N-H in N 448.6
  formed: C-N in NCO 368.7, C-H in O=CNCCc1ccccc1 394.5

O=C(COP(=O)(O)O)NCCO + O -> O=C(CO)NCCO + O=P(O)(O)O: ΔH 15.8 kJ/mol
  broken: C-O in O=C(COP(=O)(O)O)NCCO 382.5, O-H in O 496.4
  formed: C-O in O=C(CO)NCCO 383.3, O-H in O=P(O)(O)O 479.8